# Calculated electron affinities of radicals (isolated molecules, 298.15 K, machine-learned potential, ±2 kJ/mol)

radical,anion,electron affinity (kJ/mol)
[NH]C(=O)COC(=O)c1ccccc1,[NH-]C(=O)COC(=O)c1ccccc1,308.4
NC(=O)[CH]OC(=O)c1ccccc1,NC(=O)[CH-]OC(=O)c1ccccc1,171.3
[NH]C(=O)c1cccc(C(=O)OCBr)c1,[NH-]C(=O)c1cccc(C(=O)OCBr)c1,325.2
[NH]C(=O)c1cccc(C(=O)OCC(F)(F)F)c1,[NH-]C(=O)c1cccc(C(=O)OCC(F)(F)F)c1,323.6
[NH]C(=O)c1cccc(C(=O)OCF)c1,[NH-]C(=O)c1cccc(C(=O)OCF)c1,323.0
[NH]C(=O)c1cccc(C(=O)OCO)c1,[NH-]C(=O)c1cccc(C(=O)OCO)c1,320.3
[NH]C(=O)c1cccc(C(=O)OC[N+](=O)[O-])c1,[NH-]C(=O)c1cccc(C(=O)OC[N+](=O)[O-])c1,333.0
[NH]CCOC(=O)c1cccc(Br)c1,[NH-]CCOC(=O)c1cccc(Br)c1,116.1
[NH]CCOC(=O)c1cccc(C=O)c1,[NH-]CCOC(=O)c1cccc(C=O)c1,118.2